Relaxed molecules: calculated positions (nm); atoms in the order of the SMILES, hydrogens last

# CO[C@H]1C[C@H]1S

atom	x (nm)	y (nm)	z (nm)
C1	-0.1485	0.1097	-0.0700
O2	-0.1111	-0.0187	-0.0225
C3	-0.0105	-0.0093	0.0727
C4	0.0692	-0.1328	0.0977
C5	0.1333	-0.0155	0.0277
S6	0.1756	-0.0224	-0.1455
H7	-0.0632	0.1611	-0.1147
H8	-0.1885	0.1705	0.0115
H9	-0.2256	0.0944	-0.1448
H10	-0.0342	0.0560	0.1562
H11	0.0989	-0.1558	0.1989
H12	0.0446	-0.2176	0.0354
H13	0.2050	0.0432	0.0831
H14	0.0546	-0.0629	-0.1858

Bonds of each atom but hydrogen, with their lengths:
C1: O2 0.1419, H7 0.1092, H8 0.1093, H9 0.1085
O2: C1 0.1419, C3 0.1388
C3: O2 0.1388, C4 0.1491, C5 0.1508, H10 0.1086
C4: C3 0.1491, C5 0.1509, H11 0.1079, H12 0.1081
C5: C3 0.1508, C4 0.1509, S6 0.1784, H13 0.1080
S6: C5 0.1784, H14 0.1338

# N#C[C@](O)(CS)OC(F)(F)F

atom	x (nm)	y (nm)	z (nm)
N1	-0.1679	-0.2211	0.1249
C2	-0.1132	-0.1276	0.0848
C3	-0.0503	-0.0086	0.0231
O4	-0.0487	0.0915	0.1167
C5	-0.1278	0.0277	-0.1038
S6	-0.0751	0.1867	-0.1710
O7	0.0806	-0.0433	-0.0248
C8	0.1824	-0.0512	0.0647
F9	0.2805	-0.1176	0.0062
F10	0.2286	0.0689	0.0981
F11	0.1480	-0.1142	0.1761
H12	-0.0340	0.1744	0.0685
H13	-0.1177	-0.0517	-0.1772
H14	-0.2327	0.0391	-0.0776
H15	0.0469	0.1470	-0.2087

Bonds of each atom but hydrogen, with their lengths:
N1: C2 0.1155
C2: N1 0.1155, C3 0.1481
C3: C2 0.1481, O4 0.1371, C5 0.1531, O7 0.1436
O4: C3 0.1371, H12 0.0970
C5: C3 0.1531, S6 0.1805, H13 0.1086, H14 0.1087
S6: C5 0.1805, H15 0.1337
O7: C3 0.1436, C8 0.1358
C8: O7 0.1358, F9 0.1321, F10 0.1329, F11 0.1325
F9: C8 0.1321
F10: C8 0.1329
F11: C8 0.1325